Computed reaction enthalpies from bond strengths (isolated molecules, 298.15 K, bond dissociation enthalpies in kcal/mol, ±0.5 kcal/mol):

c1coc(N2CCN=N2)c1 + ammonia, N → NN1CCN=N1 + furan, c1ccoc1
Broken: N-C in c1coc(N2CCN=N2)c1 99.1, N-H in ammonia, N 107.2
Formed: N-N in NN1CCN=N1 61.3, C-H in furan, c1ccoc1 119.9
ΔH = 206.3 - 181.2 = 25.1 kcal/mol

c1csc(C2CN=NN2)c1 + chlorine, ClCl → hydrogen chloride, Cl + ClC1(c2cccs2)CN=NN1
Broken: H-C in c1csc(C2CN=NN2)c1 79.0, Cl-Cl in chlorine, ClCl 57.8
Formed: H-Cl in hydrogen chloride, Cl 103.0, C-Cl in ClC1(c2cccs2)CN=NN1 65.4
ΔH = 136.8 - 168.4 = -31.6 kcal/mol

C1NC1C1CO1 + water, O → OC1CN1 + ethylene oxide, C1CO1
Broken: C-C in C1NC1C1CO1 103.3, O-H in water, O 118.6
Formed: C-O in OC1CN1 104.1, C-H in ethylene oxide, C1CO1 103.9
ΔH = 221.9 - 208.0 = 13.9 kcal/mol

C=C(C)C1CN1 + bromine, BrBr → C=C(C)C1CN1Br + hydrogen bromide, Br
Broken: N-H in C=C(C)C1CN1 94.7, Br-Br in bromine, BrBr 46.0
Formed: N-Br in C=C(C)C1CN1Br 46.6, H-Br in hydrogen bromide, Br 87.2
ΔH = 140.7 - 133.8 = 6.9 kcal/mol